## Computed reaction enthalpies from bond strengths (isolated molecules, 298.15 K, bond dissociation enthalpies in kJ/mol, ±2 kJ/mol)

C=C(c1ccccc1)C1CC1 + CCl → Cc1ccccc1 + C=C(Cl)C1CC1: ΔH -3.9 kJ/mol
  broken: C-C in C=C(c1ccccc1)C1CC1 465.5, C-Cl in CCl 349.7
  formed: C-C in Cc1ccccc1 431.1, C-Cl in C=C(Cl)C1CC1 388.0

C=CC(=CCN)C1CC1 + O → C=CC(=CCO)C1CC1 + N: ΔH 13.0 kJ/mol
  broken: C-N in C=CC(=CCN)C1CC1 269.6, O-H in O 496.4
  formed: C-O in C=CC(=CCO)C1CC1 304.4, N-H in N 448.6